Geometry (computed, isolated molecules, Å, at the energy minimum)

CC(=O)/C=C\C=C\[S@@](C)=O, C7H10O2S:

20
CC(=O)/C=C\C=C\[S@@](C)=O C7H10O2S
O 2.077 1.267 -0.103
C -0.288 -0.445 -0.450
H 0.159 0.388 -0.974
C 1.475 -0.531 1.334
C 0.350 -0.977 0.740
C 3.507 0.906 1.765
C -1.434 -0.975 -0.899
H 1.812 -1.044 2.226
H -1.925 -1.824 -0.435
H -4.210 -0.661 -1.157
H 4.084 1.720 1.338
H -0.145 -1.826 1.199
S -2.175 -0.375 -2.391
H 3.170 1.177 2.767
H -3.449 0.944 -0.878
O -1.437 0.833 -2.812
C 2.316 0.610 0.890
H -4.315 0.608 -2.407
H 4.131 0.018 1.865
C -3.702 0.186 -1.616

Rotational constants (GHz): 2.967, 0.447, 0.408

CC(=O)/C=C/C=C/c1ccc(C#N)cc1, C13H11NO:

26
CC(=O)/C=C/C=C/c1ccc(C#N)cc1 C13H11NO
C -3.236 2.397 0.170
C 4.956 -1.112 0.690
H 4.567 -0.794 1.657
C 2.677 -2.004 -0.115
H -1.976 -1.103 -0.884
N -6.621 2.064 -0.675
C -1.900 2.063 0.329
C -1.417 0.803 -0.040
H 0.076 -1.501 -0.499
H 2.583 -0.002 0.535
C -4.118 1.462 -0.371
C -2.318 -0.123 -0.584
C 0.624 -0.655 -0.102
H 5.974 -1.468 0.805
H 4.944 -0.248 0.026
C 0.000 0.510 0.158
C -5.502 1.795 -0.540
H -4.343 -0.518 -1.171
H -3.598 3.371 0.460
H 0.593 1.325 0.560
C 2.036 -0.848 0.134
H 2.145 -2.858 -0.516
O 4.605 -3.313 -0.144
C -3.653 0.199 -0.750
H -1.216 2.789 0.747
C 4.116 -2.230 0.121

Rotational constants (GHz): 3.083, 0.161, 0.154

CC(=O)/C=C/C=C\c1ccc(C(F)(F)F)cc1, C13H11F3O:

28
CC(=O)/C=C/C=C\c1ccc(C(F)(F)F)cc1 C13H11F3O
H -1.127 2.756 1.536
H -1.777 -1.832 -1.348
C 3.036 -1.286 2.618
H 2.189 0.337 3.777
C 2.108 -0.154 2.815
H -1.977 2.056 -3.126
C -1.225 -0.190 -0.078
H 2.025 -2.485 1.148
H 1.159 -0.240 0.942
O 3.808 -1.593 3.508
H 0.530 1.975 3.017
C 3.007 -2.042 1.312
C -1.640 -0.763 -1.275
H -1.244 3.067 -0.998
F -3.356 0.110 -4.215
C -1.349 1.993 -1.077
C -1.899 0.047 -2.372
C -1.055 1.192 0.033
C -1.759 1.429 -2.273
C 0.347 1.402 2.116
H 3.211 -1.373 0.476
C -2.315 -0.545 -3.685
H -1.063 -0.819 0.786
C -0.621 1.832 1.283
H 3.758 -2.824 1.346
F -2.664 -1.829 -3.576
F -1.324 -0.482 -4.587
C 1.218 0.265 1.898

Rotational constants (GHz): 0.895, 0.180, 0.158